Calculated isomers of C5H9NO2S (isolated molecules, 298.15 K, ±1.7 kJ/mol)

isomer: relative enthalpy (kJ/mol)
- CC(=O)N[C@@H](O)/C=C/S: 0
- CS/C=C/[C@@H](O)C(N)=O: 1
- CS[C@@H](O)/C=C/C(N)=O: 4
- C[S@@](=O)[C@H](C=O)/C=C\N: 133